Tautomers (calculated, isolated molecules, 298.15 K, ±0.6 kcal/mol)

tautomer A: tautomer B, ΔH (A to B) (kcal/mol), ΔG (A to B) (kcal/mol), B at equilibrium (%)
- Cc1ccc(CC(=O)C=C(O)Cl)cc1: Cc1ccc(CC(O)=CC(=O)Cl)cc1, -7.2, -7.4, >99
- Cc1ccc(CC(=O)C=C(O)Cl)cc1: Cc1ccc(C=C(O)CC(=O)Cl)cc1, 2.5, 1.7, 6
- Cc1ccc(CC(=O)C=C(O)Cl)cc1: Cc1ccc(C=C(O)C=C(O)Cl)cc1, 13.9, 13.6, <1
- Cc1ccc(CC(=O)C=C(O)Cl)cc1: Cc1ccc(CC(=O)CC(=O)Cl)cc1, -4.7, -5.8, >99